Calculated reaction enthalpies from bond strengths (isolated molecules, 298.15 K, bond dissociation enthalpies in kcal/mol, from a machine-learned potential, ±0.5 kcal/mol)

COCC1=NCCO1 + [H][H] -> C + OCC1=NCCO1; broken C-O in COCC1=NCCO1 84.3, H-H in [H][H] 104.1; formed C-H in C 104.7, O-H in OCC1=NCCO1 109.0; ΔH 188.4 - 213.7 = -25.3 kcal/mol